Geometry (computed, gas phase, Å, at the energy minimum):

**C#C[C@@]12CCNCC[C@@H]1[C@@H](C(=O)Oc1nccs1)NCC2, C15H19N3O2S**

40
C#C[C@@]12CCNCC[C@@H]1[C@@H](C(=O)Oc1nccs1)NCC2
C 0.329 0.386 2.466
C 0.605 1.869 2.692
C -0.948 -1.025 0.785
H 3.379 0.488 -0.133
O -2.037 0.262 -0.914
H 0.710 -0.018 -3.375
C 0.977 -0.125 -2.353
C 2.299 2.037 0.906
H 2.093 -1.835 1.682
C 0.691 -2.759 0.363
N -2.159 0.596 -3.229
H -1.215 -3.009 1.037
H 0.967 -3.761 0.688
C 1.221 -0.238 -1.177
C 0.135 0.050 0.981
H -0.240 0.951 0.491
H 1.520 2.376 0.207
H 3.092 0.190 1.575
H -0.586 0.135 3.006
N 1.952 2.267 2.308
H 2.071 3.247 2.521
C -2.721 0.378 -2.089
H -1.770 -0.762 1.460
C 1.454 -0.348 0.270
H -5.320 0.635 -4.354
H 3.187 2.633 0.702
H 2.712 -2.084 0.047
C 2.634 0.569 0.660
C -4.415 0.579 -3.776
S -4.443 0.293 -2.085
H 1.124 -0.211 2.914
O -1.883 -1.968 -1.252
H 0.495 2.096 3.754
C 1.831 -1.797 0.623
C -1.618 -1.013 -0.588
C -3.129 0.711 -4.199
H 0.472 -2.799 -0.709
N -0.468 -2.338 1.154
H -2.831 0.898 -5.217
H -0.168 2.439 2.154

Rotational constants (GHz): 0.525, 0.184, 0.174

**C#C[C@@]12CCNCC[C@H]1[C@@H](C(=O)Oc1nccs1)NCC2, C15H19N3O2S**

40
C#C[C@@]12CCNCC[C@H]1[C@@H](C(=O)Oc1nccs1)NCC2
H 1.503 -0.771 -2.008
H -4.313 -1.475 3.332
H -5.400 0.870 2.735
H 0.339 -2.924 1.372
H -0.208 2.598 -1.695
C 0.498 1.209 0.542
H 2.029 0.088 2.257
C 0.517 2.088 -2.328
H -0.828 -0.966 -2.581
H 3.636 -0.589 1.991
H 0.806 2.785 -3.113
H -0.886 2.226 2.025
H -0.399 -2.324 -0.738
N -3.064 -1.266 1.636
S -3.910 1.020 0.788
C 2.632 -0.522 1.571
C -2.899 -0.381 0.707
H 0.099 -1.192 1.508
C -0.468 -0.102 -2.014
C 0.581 -1.924 -0.480
N -0.164 0.957 -2.959
H 2.227 -2.341 2.338
O -1.952 -0.615 -0.239
N 2.123 -1.880 1.445
H 2.139 2.571 -0.994
C 0.720 -1.960 1.036
H 0.423 0.571 -3.687
C 1.734 1.693 -1.500
O -2.314 1.327 -1.320
C 1.410 0.610 -0.443
C 2.733 0.205 0.240
H 3.306 -0.404 -0.464
H 2.518 1.292 -2.150
C -4.618 0.353 2.206
C -4.051 -0.846 2.496
H 1.321 -2.626 -0.865
C 0.774 -0.576 -1.214
C -0.226 1.761 1.334
C -1.663 0.334 -1.177
H 3.297 1.125 0.412

Rotational constants (GHz): 0.468, 0.251, 0.201

**C#C[C@@]12CCNCC[C@H]1[C@H](C(=O)Oc1nccs1)NCC2, C15H19N3O2S**

40
C#C[C@@]12CCNCC[C@H]1[C@H](C(=O)Oc1nccs1)NCC2
H 1.139 2.231 2.204
H -3.307 -0.046 -0.658
N 2.396 0.067 0.994
C 0.635 -3.866 -0.585
O 0.920 -2.261 1.598
N -2.529 1.847 -0.930
C 1.248 -0.339 0.197
H -0.946 -0.165 -1.378
N 0.505 -4.508 -1.698
C 0.178 -6.170 -0.120
C -2.141 3.032 -0.181
H 3.470 1.757 1.536
C 0.216 1.969 0.282
O 0.904 -2.529 -0.643
C -2.548 0.589 -0.201
H -2.833 0.705 0.855
H -2.968 3.444 0.415
H -0.263 0.330 1.549
C 0.535 2.278 -1.117
H -3.416 2.008 -1.381
H 2.995 1.684 -0.155
H 0.108 -6.508 -2.261
C -0.049 0.453 0.480
S 0.454 -4.790 0.866
H 2.211 -0.170 1.963
H 1.660 3.407 0.995
H 1.105 2.768 -3.257
C 0.243 -5.831 -1.434
C 1.014 -1.798 0.493
C 0.853 2.542 -2.250
H -1.851 3.795 -0.905
H -1.343 2.317 1.695
H -1.357 -1.167 0.011
H 1.501 -0.230 -0.859
H -0.013 -7.136 0.314
H -0.618 3.782 1.081
C 2.653 1.496 0.865
C -1.210 -0.134 -0.319
C -0.984 2.798 0.782
C 1.431 2.352 1.156

Rotational constants (GHz): 0.570, 0.164, 0.148

**C#C[C@@]12CNC[C@@]1(Cl)OCCC[C@@H]2C(C)(C)C, C14H22ClNO**

39
C#C[C@@]12CNC[C@@]1(Cl)OCCC[C@@H]2C(C)(C)C
C -0.111 -0.200 0.921
H -2.454 1.437 3.336
H 1.506 -0.575 -2.402
H -0.869 -2.376 2.891
H 0.435 -3.253 2.078
C 2.064 0.020 -1.682
H 0.385 1.563 -3.069
C 2.063 1.956 -0.109
C -1.793 0.964 2.653
H 2.000 -0.709 1.057
H -2.841 0.329 -0.098
H 2.615 1.343 0.596
H -2.120 -2.419 -1.213
C -0.010 -2.273 2.232
O -1.849 -2.029 0.788
H 1.454 2.668 0.451
H 2.800 2.525 -0.678
H 0.529 -0.828 3.541
C -1.139 0.142 -1.440
H 0.140 2.860 -1.890
H -0.557 1.615 -0.053
H -3.220 -0.254 -1.706
H -1.337 0.956 -2.133
C -0.134 0.668 -0.401
H 2.467 -0.656 -0.933
C 1.217 -0.340 1.717
H -0.695 -0.665 -2.026
H -3.551 -2.071 -0.230
C 1.204 1.129 -1.076
H 1.735 2.575 -2.587
C -1.062 0.423 1.860
Cl 0.430 -2.562 -0.437
C -0.515 -1.720 0.884
H 2.906 0.476 -2.207
N 0.961 -1.316 2.769
H 1.531 0.601 2.157
C 0.832 2.084 -2.225
C -2.528 -1.766 -0.437
C -2.489 -0.325 -0.897

Rotational constants (GHz): 0.570, 0.411, 0.387